Calculated conformers of CC(=O)N[C@H]1C(=O)OC[C@@H]1c1ccncc1 (gas phase, atoms numbered as in the SMILES, hydrogens last, machine-learned potential, ±0.4 kJ/mol)

conformer,shape,energy above the lowest (kJ/mol)
1,C1-C2-N4-C5 -171°; C2-N4-C5-C6 125°; C9-C10-C11-C12 -110°,0.00
2,C1-C2-N4-C5 -173°; C2-N4-C5-C6 127°; C9-C10-C11-C12 75°,0.15
3,C1-C2-N4-C5 -169°; C2-N4-C5-C6 143°; C9-C10-C11-C12 -71°,1.15
4,C1-C2-N4-C5 -169°; C2-N4-C5-C6 173°; C9-C10-C11-C12 154°,5.92